## Conformers, computed (gas phase, atoms numbered as in the SMILES, hydrogens last, from a machine-learned potential, ±0.4 kJ/mol)

### CO[C@H]1CCC[C@H](NCc2nc(NC(C)=O)n[nH]2)[C@H](Cl)N1

| conformer | shape | ΔE (kJ/mol) |
| --- | --- | --- |
| 1 | C1-O2-C3-C4 83°; C6-C7-N8-C9 79°; C7-N8-C9-C10 64°; N8-C9-C10-N11 -161°; N11-C12-N13-C14 -1° | 0.00 |
| 2 | C1-O2-C3-C4 68°; C6-C7-N8-C9 152°; C7-N8-C9-C10 -155°; N8-C9-C10-N11 -164°; N11-C12-N13-C14 175°; hydrogen bond N8-H···N21 2.28 Å | 0.02 |
| 3 | C1-O2-C3-C4 69°; C6-C7-N8-C9 162°; C7-N8-C9-C10 78°; N8-C9-C10-N11 -96°; N11-C12-N13-C14 174° | 2.71 |
| 4 | C1-O2-C3-C4 -55°; C6-C7-N8-C9 172°; C7-N8-C9-C10 -159°; N8-C9-C10-N11 -161°; N11-C12-N13-C14 -176° | 6.97 |
| 5 | C1-O2-C3-C4 -56°; C6-C7-N8-C9 57°; C7-N8-C9-C10 54°; N8-C9-C10-N11 46°; N11-C12-N13-C14 179° | 9.39 |

### CO[C@H]1CCC[C@@H](NCc2nc(NC(C)=O)n[nH]2)[C@@H](Cl)N1

| conformer | shape | ΔE (kJ/mol) |
| --- | --- | --- |
| 1 | C1-O2-C3-C4 170°; C6-C7-N8-C9 -150°; C7-N8-C9-C10 -96°; N8-C9-C10-N11 164°; N11-C12-N13-C14 -180° | 0.00 |
| 2 | C1-O2-C3-C4 -56°; C6-C7-N8-C9 -154°; C7-N8-C9-C10 -101°; N8-C9-C10-N11 170°; N11-C12-N13-C14 0° | 4.03 |
| 3 | C1-O2-C3-C4 164°; C6-C7-N8-C9 -46°; C7-N8-C9-C10 96°; N8-C9-C10-N11 -169°; N11-C12-N13-C14 -179° | 4.38 |
| 4 | C1-O2-C3-C4 165°; C6-C7-N8-C9 -100°; C7-N8-C9-C10 76°; N8-C9-C10-N11 -124°; N11-C12-N13-C14 14° | 16.46 |
| 5 | C1-O2-C3-C4 70°; C6-C7-N8-C9 -62°; C7-N8-C9-C10 -166°; N8-C9-C10-N11 -162°; N11-C12-N13-C14 42° | 18.73 |

### CO[C@H]1CCC[C@](O)(N(C)CSC)CC1

| conformer | shape | ΔE (kJ/mol) |
| --- | --- | --- |
| 1 | C1-O2-C3-C4 72°; C6-C7-O8-H26 -67°; C6-C7-N9-C10 -180°; C7-N9-C11-S12 159°; N9-C11-S12-C13 -65° | 0.00 |
| 2 | C1-O2-C3-C4 68°; C6-C7-O8-H26 172°; C6-C7-N9-C10 50°; C7-N9-C11-S12 155°; N9-C11-S12-C13 -64° | 0.87 |
| 3 | C1-O2-C3-C4 79°; C6-C7-O8-H26 -171°; C6-C7-N9-C10 55°; C7-N9-C11-S12 -157°; N9-C11-S12-C13 66° | 1.88 |
| 4 | C1-O2-C3-C4 80°; C6-C7-O8-H26 -171°; C6-C7-N9-C10 -71°; C7-N9-C11-S12 151°; N9-C11-S12-C13 -64° | 2.00 |
| 5 | C1-O2-C3-C4 68°; C6-C7-O8-H26 172°; C6-C7-N9-C10 -173°; C7-N9-C11-S12 -102°; N9-C11-S12-C13 -59° | 2.79 |

### CO[C@H]1CCC[C@@](O)(N(C)CSC)CC1

| conformer | shape | ΔE (kJ/mol) |
| --- | --- | --- |
| 1 | C1-O2-C3-C4 155°; C6-C7-O8-H26 175°; C6-C7-N9-C10 76°; C7-N9-C11-S12 -153°; N9-C11-S12-C13 65° | 0.00 |
| 2 | C1-O2-C3-C4 71°; C6-C7-O8-H26 175°; C6-C7-N9-C10 76°; C7-N9-C11-S12 -152°; N9-C11-S12-C13 66° | 0.47 |
| 3 | C1-O2-C3-C4 171°; C6-C7-O8-H26 -176°; C6-C7-N9-C10 163°; C7-N9-C11-S12 148°; N9-C11-S12-C13 -64° | 1.45 |
| 4 | C1-O2-C3-C4 64°; C6-C7-O8-H26 172°; C6-C7-N9-C10 -57°; C7-N9-C11-S12 155°; N9-C11-S12-C13 -67° | 4.36 |
| 5 | C1-O2-C3-C4 65°; C6-C7-O8-H26 168°; C6-C7-N9-C10 -50°; C7-N9-C11-S12 -76°; N9-C11-S12-C13 101° | 4.52 |

### CO[C@H]1CCC[C@H](O)[C@]1([C@H](N)/C=C/B(O)O)[C@H](C)C1CCC1

| conformer | shape | ΔE (kJ/mol) |
| --- | --- | --- |
| 1 | C1-O2-C3-C4 69°; C6-C7-O8-H34 154°; C7-C9-C10-N11 157°; C9-C10-N11-H36 -76°; C9-C10-C12-C13 -119°; O2 on C3 axial; O8 on C7 equatorial; C10 on C9 equatorial; C17 on C9 axial | 0.00 |
| 2 | C1-O2-C3-C4 67°; C6-C7-O8-H34 154°; C7-C9-C10-N11 158°; C9-C10-N11-H36 170°; C9-C10-C12-C13 -118°; O2 on C3 axial; O8 on C7 equatorial; C10 on C9 equatorial; C17 on C9 axial | 4.27 |
| 3 | C1-O2-C3-C4 79°; C6-C7-O8-H34 74°; C7-C9-C10-N11 -81°; C9-C10-N11-H36 48°; C9-C10-C12-C13 -108°; O2 on C3 axial; O8 on C7 equatorial; C10 on C9 equatorial; C17 on C9 axial; hydrogen bond N11-H···O8 2.15 Å | 34.89 |

### CO[C@H]1CCC[C@H](O)[C@]1([C@@H](N)/C=C/B(O)O)[C@H](C)C1CCC1

| conformer | shape | ΔE (kJ/mol) |
| --- | --- | --- |
| 1 | C1-O2-C3-C4 62°; C6-C7-O8-H34 46°; C7-C9-C10-N11 86°; C9-C10-N11-H36 -174°; C9-C10-C12-C13 -114°; O2 on C3 equatorial; O8 on C7 axial; C10 on C9 axial; C17 on C9 equatorial | 0.00 |
| 2 | C1-O2-C3-C4 70°; C6-C7-O8-H34 53°; C7-C9-C10-N11 44°; C9-C10-N11-H36 71°; C9-C10-C12-C13 132°; hydrogen bond N11-H···O2 2.11 Å | 9.51 |
| 3 | C1-O2-C3-C4 84°; C6-C7-O8-H34 162°; C7-C9-C10-N11 39°; C9-C10-N11-H36 58°; C9-C10-C12-C13 -151°; hydrogen bond N11-H···O2 2.22 Å | 21.75 |
| 4 | C1-O2-C3-C4 77°; C6-C7-O8-H34 54°; C7-C9-C10-N11 -69°; C9-C10-N11-H36 -161°; C9-C10-C12-C13 -135° | 39.03 |